Bond lengths and angles (computed, isolated molecules, atoms numbered as in the SMILES, hydrogens last)

COC(=O)[C@H]1C[C@@H](C(C)C)CO1:

| bond | length (Å) |
| --- | --- |
| C1-O2 | 1.432 |
| O2-C3 | 1.343 |
| C3=O4 | 1.202 |
| C3-C5 | 1.516 |
| C5-C6 | 1.548 |
| C6-C7 | 1.536 |
| C7-C8 | 1.524 |
| C8-C9 | 1.524 |
| C8-C10 | 1.525 |
| C7-C11 | 1.524 |
| C11-O12 | 1.422 |
| O12-C5 | 1.410 |
| C1-H13 | 1.086 |
| C1-H14 | 1.084 |
| C1-H15 | 1.087 |
| C5-H16 | 1.088 |
| C6-H17 | 1.087 |
| C6-H18 | 1.092 |
| C7-H19 | 1.094 |
| C8-H20 | 1.096 |
| C9-H21 | 1.090 |
| C9-H22 | 1.090 |
| C9-H23 | 1.092 |
| C10-H24 | 1.090 |
| C10-H25 | 1.089 |
| C10-H26 | 1.092 |
| C11-H27 | 1.096 |
| C11-H28 | 1.087 |

| angle | value (degrees) |
| --- | --- |
| C1-O2-C3 | 114.4 |
| O2-C3-O4 | 124.1 |
| O2-C3-C5 | 110.5 |
| O4-C3-C5 | 125.4 |
| C3-C5-C6 | 109.6 |
| C3-C5-O12 | 110.7 |
| C6-C5-O12 | 107.1 |
| C5-C6-C7 | 103.8 |
| C6-C7-C8 | 114.2 |
| C6-C7-C11 | 101.6 |
| C8-C7-C11 | 114.5 |
| C7-C8-C9 | 111.2 |
| C7-C8-C10 | 111.0 |
| C9-C8-C10 | 110.3 |

CC[C@H]1C=C(C)C1:

| bond | length (Å) |
| --- | --- |
| C1-C2 | 1.522 |
| C2-C3 | 1.517 |
| C3-C4 | 1.515 |
| C4=C5 | 1.341 |
| C5-C6 | 1.485 |
| C5-C7 | 1.516 |
| C7-C3 | 1.565 |
| C1-H8 | 1.090 |
| C1-H9 | 1.090 |
| C1-H10 | 1.089 |
| C2-H11 | 1.093 |
| C2-H12 | 1.093 |
| C3-H13 | 1.094 |
| C4-H14 | 1.083 |
| C6-H15 | 1.091 |
| C6-H16 | 1.091 |
| C6-H17 | 1.089 |
| C7-H18 | 1.091 |
| C7-H19 | 1.092 |

| angle | value (degrees) |
| --- | --- |
| C1-C2-C3 | 112.2 |
| C2-C3-C4 | 117.4 |
| C2-C3-C7 | 115.9 |
| C4-C3-C7 | 85.5 |
| C3-C4-C5 | 94.6 |
| C4-C5-C6 | 135.1 |
| C4-C5-C7 | 93.9 |
| C6-C5-C7 | 131.0 |
| C5-C7-C3 | 86.0 |

NC[N@]1C[C@H]1CC(=O)O:

| bond | length (Å) |
| --- | --- |
| N1-C2 | 1.438 |
| C2-N3 | 1.466 |
| N3-C4 | 1.462 |
| C4-C5 | 1.481 |
| C5-C6 | 1.497 |
| C6-C7 | 1.504 |
| C7=O8 | 1.204 |
| C7-O9 | 1.347 |
| C5-N3 | 1.456 |
| N1-H10 | 1.014 |
| N1-H11 | 1.011 |
| C2-H12 | 1.089 |
| C2-H13 | 1.098 |
| C4-H14 | 1.081 |
| C4-H15 | 1.084 |
| C5-H16 | 1.085 |
| C6-H17 | 1.092 |
| C6-H18 | 1.089 |
| O9-H19 | 0.966 |

| angle | value (degrees) |
| --- | --- |
| N1-C2-N3 | 113.1 |
| C2-N3-C4 | 114.9 |
| C2-N3-C5 | 113.8 |
| C4-N3-C5 | 61.0 |
| N3-C4-C5 | 59.3 |
| C4-C5-C6 | 122.0 |
| C4-C5-N3 | 59.7 |
| C6-C5-N3 | 116.1 |
| C5-C6-C7 | 111.4 |
| C6-C7-O8 | 125.8 |
| C6-C7-O9 | 111.7 |
| O8-C7-O9 | 122.5 |

NC[N@]1C[C@@H]1CC(=O)O:

| bond | length (Å) |
| --- | --- |
| N1-C2 | 1.459 |
| C2-N3 | 1.445 |
| N3-C4 | 1.461 |
| C4-C5 | 1.483 |
| C5-C6 | 1.511 |
| C6-C7 | 1.521 |
| C7=O8 | 1.203 |
| C7-O9 | 1.333 |
| C5-N3 | 1.471 |
| N1-H10 | 1.012 |
| N1-H11 | 1.013 |
| C2-H12 | 1.096 |
| C2-H13 | 1.093 |
| C4-H14 | 1.085 |
| C4-H15 | 1.080 |
| C5-H16 | 1.083 |
| C6-H17 | 1.090 |
| C6-H18 | 1.088 |
| O9-H19 | 0.989 |

| angle | value (degrees) |
| --- | --- |
| N1-C2-N3 | 107.5 |
| C2-N3-C4 | 115.3 |
| C2-N3-C5 | 118.5 |
| C4-N3-C5 | 60.8 |
| N3-C4-C5 | 60.0 |
| C4-C5-C6 | 121.1 |
| C4-C5-N3 | 59.3 |
| C6-C5-N3 | 124.2 |
| C5-C6-C7 | 112.7 |
| C6-C7-O8 | 122.1 |
| C6-C7-O9 | 116.5 |
| O8-C7-O9 | 121.4 |